# Computed isomers of C12H17N3O3 (isolated molecules, 298.15 K, ±3 kJ/mol)

isomer: enthalpy above the lowest of these (kJ/mol)
CO[C@@]1(NC(=O)c2ccccc2N)CCOCN1: 0.0
COC(=O)[C@@]1(Oc2c[nH]cn2)CC[C@@H]2NC[C@@H]2C1: 124.0
O/N=C/[C@@H]1C[C@@H](Cc2ccccn2)C[C@H](O)NO1: 327.1
C#C[C@@H]1C[C@]2(C(N)=O)CC[C@@H](C[N+](=O)[O-])[C@@H]2CN1: 366.3
O=[N+]([O-])[C@@H]1CCCC[C@@H](C/C=C/c2ncon2)C1: 398.9